Conformers, computed (gas phase, atoms numbered as in the SMILES, hydrogens last, from a machine-learned potential, ±0.004 eV):

NCc1cc(CC(=O)O)on1

conformer: shape | ΔE (eV)
1: H12-N1-C2-C3 -174°; N1-C2-C3-C4 52°; C4-C5-C6-C7 1°; C5-C6-C7-O8 -2°; C6-C7-O9-H19 180° | 0.000
2: H12-N1-C2-C3 67°; N1-C2-C3-C4 46°; C4-C5-C6-C7 -98°; C5-C6-C7-O8 7°; C6-C7-O9-H19 -179° | 0.014
3: H12-N1-C2-C3 68°; N1-C2-C3-C4 49°; C4-C5-C6-C7 102°; C5-C6-C7-O8 -12°; C6-C7-O9-H19 179° | 0.015
4: H12-N1-C2-C3 -58°; N1-C2-C3-C4 -69°; C4-C5-C6-C7 98°; C5-C6-C7-O8 -12°; C6-C7-O9-H19 179° | 0.027
5: H12-N1-C2-C3 69°; N1-C2-C3-C4 47°; C4-C5-C6-C7 -116°; C5-C6-C7-O8 -139°; C6-C7-O9-H19 179° | 0.028

NCc1cc(N)no1

1: H9-N1-C2-C3 57°; N1-C2-C3-C4 -114°; C4-C5-N6-H14 -40° | 0.000
2: H9-N1-C2-C3 -171°; N1-C2-C3-C4 17°; C4-C5-N6-H14 -167° | 0.021